**Computed vibrations of C=C[C@@H]1CCCC[C@@H]1S, C8H14S (gas phase, harmonic)**

Harmonic vibrations (cm^-1): 70, 108, 148, 192, 232, 275, 295, 342, 379, 400, 471, 532, 576, 675, 700, 798, 839, 856, 888, 922, 938, 946, 973, 1018, 1031, 1053, 1074, 1100, 1106, 1162, 1179, 1225, 1240, 1273, 1302, 1315, 1323, 1331, 1344, 1371, 1390, 1391, 1396, 1465, 1486, 1490, 1495, 1507, 1689, 2709, 2996, 3017, 3022, 3033, 3035, 3076, 3077, 3082, 3085, 3088, 3138, 3147, 3232
Zero-point energy: 5.520 eV
Entropy at 298.15 K (vibrations below 60 cm^-1 counted as 60): 398.9 J/(mol K)
Rotational constants (GHz): 1.728, 1.188, 0.865